Enthalpies of homolysis, calculated (isolated molecules, 298.15 K, some bonds left out, ±0.03 eV):

**COC1SCCCS1**

{"bond": "C-O", "radicals_formed": "[CH3] + [O]C1SCCCS1", "enthalpy_of_homolysis_ev": 3.398}
{"bond": "C-O", "radicals_formed": "C[O] + [CH]1SCCCS1", "enthalpy_of_homolysis_ev": 3.252}
{"bond": "C-H", "radicals_formed": "[CH2]OC1SCCCS1 + [H]", "enthalpy_of_homolysis_ev": 4.229}
{"bond": "C-H", "radicals_formed": "CO[C]1SCCCS1 + [H]", "enthalpy_of_homolysis_ev": 3.916}
{"bond": "C-H", "radicals_formed": "COC1SC[CH]CS1 + [H]", "enthalpy_of_homolysis_ev": 4.192}

**COC1c2ccc(C#N)cc2CC(C(=O)c2nn[nH]n2)C1Br**

{"bond": "C-O", "radicals_formed": "[CH3] + N#Cc1ccc2c(c1)CC(C(=O)c1nn[nH]n1)C(Br)C2[O]", "enthalpy_of_homolysis_ev": 3.688}
{"bond": "C-O", "radicals_formed": "C[O] + N#Cc1ccc2c(c1)CC(C(=O)c1nn[nH]n1)C(Br)[CH]2", "enthalpy_of_homolysis_ev": 3.046}
{"bond": "C-C", "radicals_formed": "COC1c2cc[c]cc2CC(C(=O)c2nn[nH]n2)C1Br + [C]#N", "enthalpy_of_homolysis_ev": 5.806}
{"bond": "C-C", "radicals_formed": "COC1c2ccc(C#N)cc2C[CH]C1Br + O=[C]c1nn[nH]n1", "enthalpy_of_homolysis_ev": 3.643}
{"bond": "C-C", "radicals_formed": "COC1c2ccc(C#N)cc2CC([C]=O)C1Br + [c]1nn[nH]n1", "enthalpy_of_homolysis_ev": 4.579}
{"bond": "C-Br", "radicals_formed": "COC1[CH]C(C(=O)c2nn[nH]n2)Cc2cc(C#N)ccc21 + [Br]", "enthalpy_of_homolysis_ev": 3.112}
{"bond": "C-H", "radicals_formed": "[CH2]OC1c2ccc(C#N)cc2CC(C(=O)c2nn[nH]n2)C1Br + [H]", "enthalpy_of_homolysis_ev": 4.207}
{"bond": "C-H", "radicals_formed": "CO[C]1c2ccc(C#N)cc2CC(C(=O)c2nn[nH]n2)C1Br + [H]", "enthalpy_of_homolysis_ev": 3.440}
{"bond": "C-H", "radicals_formed": "COC1c2[c]cc(C#N)cc2CC(C(=O)c2nn[nH]n2)C1Br + [H]", "enthalpy_of_homolysis_ev": 4.926}
{"bond": "C-H", "radicals_formed": "COC1c2c[c]c(C#N)cc2CC(C(=O)c2nn[nH]n2)C1Br + [H]", "enthalpy_of_homolysis_ev": 4.982}
{"bond": "C-H", "radicals_formed": "COC1c2ccc(C#N)[c]c2CC(C(=O)c2nn[nH]n2)C1Br + [H]", "enthalpy_of_homolysis_ev": 4.967}
{"bond": "C-H", "radicals_formed": "COC1c2ccc(C#N)cc2[CH]C(C(=O)c2nn[nH]n2)C1Br + [H]", "enthalpy_of_homolysis_ev": 3.806}
{"bond": "C-H", "radicals_formed": "COC1c2ccc(C#N)cc2C[C](C(=O)c2nn[nH]n2)C1Br + [H]", "enthalpy_of_homolysis_ev": 3.840}
{"bond": "N-H", "radicals_formed": "COC1c2ccc(C#N)cc2CC(C(=O)C2=N[N]N=N2)C1Br + [H]", "enthalpy_of_homolysis_ev": 4.965}
{"bond": "C-H", "radicals_formed": "COC1[C](Br)C(C(=O)c2nn[nH]n2)Cc2cc(C#N)ccc21 + [H]", "enthalpy_of_homolysis_ev": 4.258}

**COCC(=O)C1CSCCCSC1**

{"bond": "C-O", "radicals_formed": "[CH3] + [O]CC(=O)C1CSCCCSC1", "enthalpy_of_homolysis_ev": 3.593}
{"bond": "C-O", "radicals_formed": "C[O] + [CH2]C(=O)C1CSCCCSC1", "enthalpy_of_homolysis_ev": 3.409}
{"bond": "C-C", "radicals_formed": "[CH2]OC + O=[C]C1CSCCCSC1", "enthalpy_of_homolysis_ev": 3.426}
{"bond": "C-C", "radicals_formed": "COC[C]=O + [CH]1CSCCCSC1", "enthalpy_of_homolysis_ev": 3.324}
{"bond": "C-H", "radicals_formed": "[CH2]OCC(=O)C1CSCCCSC1 + [H]", "enthalpy_of_homolysis_ev": 4.207}
{"bond": "C-H", "radicals_formed": "CO[CH]C(=O)C1CSCCCSC1 + [H]", "enthalpy_of_homolysis_ev": 3.628}
{"bond": "C-H", "radicals_formed": "COCC(=O)[C]1CSCCCSC1 + [H]", "enthalpy_of_homolysis_ev": 3.744}
{"bond": "C-H", "radicals_formed": "COCC(=O)C1[CH]SCCCSC1 + [H]", "enthalpy_of_homolysis_ev": 3.822}
{"bond": "C-H", "radicals_formed": "COCC(=O)C1CS[CH]CCSC1 + [H]", "enthalpy_of_homolysis_ev": 3.867}
{"bond": "C-H", "radicals_formed": "COCC(=O)C1CSC[CH]CSC1 + [H]", "enthalpy_of_homolysis_ev": 4.070}

**COCC(=O)N(C(=O)CF)c1c(F)nc(F)nc1C(F)(F)F**

{"bond": "C-O", "radicals_formed": "[CH3] + [O]CC(=O)N(C(=O)CF)c1c(F)nc(F)nc1C(F)(F)F", "enthalpy_of_homolysis_ev": 3.688}
{"bond": "C-O", "radicals_formed": "C[O] + [CH2]C(=O)N(C(=O)CF)c1c(F)nc(F)nc1C(F)(F)F", "enthalpy_of_homolysis_ev": 3.466}
{"bond": "C-C", "radicals_formed": "[CH2]OC + O=[C]N(C(=O)CF)c1c(F)nc(F)nc1C(F)(F)F", "enthalpy_of_homolysis_ev": 3.650}
{"bond": "C-N", "radicals_formed": "COC[C]=O + O=C(CF)[N]c1c(F)nc(F)nc1C(F)(F)F", "enthalpy_of_homolysis_ev": 3.635}
{"bond": "C-N", "radicals_formed": "COCC(=O)[N]c1c(F)nc(F)nc1C(F)(F)F + O=[C]CF", "enthalpy_of_homolysis_ev": 3.630}
{"bond": "C-C", "radicals_formed": "COCC(=O)N([C]=O)c1c(F)nc(F)nc1C(F)(F)F + [CH2]F", "enthalpy_of_homolysis_ev": 3.740}
{"bond": "C-F", "radicals_formed": "[CH2]C(=O)N(C(=O)COC)c1c(F)nc(F)nc1C(F)(F)F + [F]", "enthalpy_of_homolysis_ev": 4.525}
{"bond": "C-N", "radicals_formed": "COCC(=O)[N]C(=O)CF + Fc1[c]c(C(F)(F)F)nc(F)n1", "enthalpy_of_homolysis_ev": 4.815}
{"bond": "C-F", "radicals_formed": "COCC(=O)N(C(=O)CF)c1[c]nc(F)nc1C(F)(F)F + [F]", "enthalpy_of_homolysis_ev": 5.524}
{"bond": "C-F", "radicals_formed": "COCC(=O)N(C(=O)CF)c1c(F)n[c]nc1C(F)(F)F + [F]", "enthalpy_of_homolysis_ev": 5.613}
{"bond": "C-C", "radicals_formed": "COCC(=O)N(C(=O)CF)c1[c]nc(F)nc1F + F[C](F)F", "enthalpy_of_homolysis_ev": 4.422}
{"bond": "C-F", "radicals_formed": "COCC(=O)N(C(=O)CF)c1c(F)nc(F)nc1[C](F)F + [F]", "enthalpy_of_homolysis_ev": 5.006}
{"bond": "C-H", "radicals_formed": "[CH2]OCC(=O)N(C(=O)CF)c1c(F)nc(F)nc1C(F)(F)F + [H]", "enthalpy_of_homolysis_ev": 4.235}
{"bond": "C-H", "radicals_formed": "CO[CH]C(=O)N(C(=O)CF)c1c(F)nc(F)nc1C(F)(F)F + [H]", "enthalpy_of_homolysis_ev": 3.734}
{"bond": "C-H", "radicals_formed": "COCC(=O)N(C(=O)[CH]F)c1c(F)nc(F)nc1C(F)(F)F + [H]", "enthalpy_of_homolysis_ev": 4.047}

**COCC(=O)NC1CCC([Si](C)(C)C)C1**

{"bond": "C-O", "radicals_formed": "[CH3] + C[Si](C)(C)C1CCC(NC(=O)C[O])C1", "enthalpy_of_homolysis_ev": 3.619}
{"bond": "C-O", "radicals_formed": "C[O] + [CH2]C(=O)NC1CCC([Si](C)(C)C)C1", "enthalpy_of_homolysis_ev": 3.637}
{"bond": "C-C", "radicals_formed": "[CH2]OC + C[Si](C)(C)C1CCC(N[C]=O)C1", "enthalpy_of_homolysis_ev": 3.712}
{"bond": "C-N", "radicals_formed": "COC[C]=O + C[Si](C)(C)C1CCC([NH])C1", "enthalpy_of_homolysis_ev": 4.339}
{"bond": "C-N", "radicals_formed": "COCC([NH])=O + C[Si](C)(C)C1C[CH]CC1", "enthalpy_of_homolysis_ev": 4.268}
{"bond": "C-Si", "radicals_formed": "COCC(=O)NC1C[CH]CC1 + C[Si](C)C", "enthalpy_of_homolysis_ev": 3.752}
{"bond": "C-Si", "radicals_formed": "COCC(=O)NC1CCC([Si](C)C)C1 + [CH3]", "enthalpy_of_homolysis_ev": 4.039}
{"bond": "C-H", "radicals_formed": "[CH2]OCC(=O)NC1CCC([Si](C)(C)C)C1 + [H]", "enthalpy_of_homolysis_ev": 4.208}
{"bond": "C-H", "radicals_formed": "CO[CH]C(=O)NC1CCC([Si](C)(C)C)C1 + [H]", "enthalpy_of_homolysis_ev": 3.886}
{"bond": "N-H", "radicals_formed": "COCC(=O)[N]C1CCC([Si](C)(C)C)C1 + [H]", "enthalpy_of_homolysis_ev": 4.812}
{"bond": "C-H", "radicals_formed": "COCC(=O)N[C]1CCC([Si](C)(C)C)C1 + [H]", "enthalpy_of_homolysis_ev": 4.021}
{"bond": "C-H", "radicals_formed": "COCC(=O)NC1[CH]CC([Si](C)(C)C)C1 + [H]", "enthalpy_of_homolysis_ev": 4.234}
{"bond": "C-H", "radicals_formed": "COCC(=O)NC1C[CH]C([Si](C)(C)C)C1 + [H]", "enthalpy_of_homolysis_ev": 4.150}
{"bond": "C-H", "radicals_formed": "COCC(=O)NC1CC[C]([Si](C)(C)C)C1 + [H]", "enthalpy_of_homolysis_ev": 4.016}
{"bond": "C-H", "radicals_formed": "[CH2][Si](C)(C)C1CCC(NC(=O)COC)C1 + [H]", "enthalpy_of_homolysis_ev": 4.397}
{"bond": "C-H", "radicals_formed": "COCC(=O)NC1[CH]C([Si](C)(C)C)CC1 + [H]", "enthalpy_of_homolysis_ev": 4.153}